Reaction energies, calculated (gas phase, 298.15 K, machine-learned potential, ±0.7 kcal/mol)

| reaction | type | heat of reaction (kcal/mol) |
| --- | --- | --- |
| CC#Cc1c[nH]c(=O)nc1N + [H][H] → CC=Cc1c[nH]c(=O)nc1N | hydrogenation of the C#C bond to C=C | -36.5 |
| CC#Cc1c[nH]c(=O)nc1N + ClCl → Nc1nc(=O)[nH]cc1C#CCCl + Cl | chlorination of a saturated carbon | -23.8 |
| CC(=O)Cc1c[nH]c(=O)nc1N + CN → CN=C(C)Cc1c[nH]c(=O)nc1N + O | imine formation with methylamine | -2.2 |
| CC(=O)Cc1c[nH]c(=O)nc1N + [H][H] → CC(O)Cc1c[nH]c(=O)nc1N | hydrogenation of the C=O bond | -14.2 |
| CC(=O)Nc1c[nH]c(=O)nc1N + ClCl → CC(=O)Nc1c(N)nc(=O)[nH]c1Cl + Cl | chlorination of the aromatic ring | -28.4 |
| CC(=O)Nc1c[nH]c(=O)nc1N + C → CC + Nc1nc(=O)[nH]cc1NC=O | exchange of groups with methane | 9.3 |